# Geometry, calculated (gas phase, Å, at the energy minimum)

## N[C@@](O)(CCl)Oc1ccccc1, C8H10ClNO2

Rotational constants (GHz): 1.337, 0.602, 0.478

22
C8H10ClNO2
N -0.6563 2.2634 2.0967
C -0.4407 0.9994 1.4743
O 0.2068 0.1451 2.3876
C -1.7628 0.3394 1.0967
Cl -2.7076 1.3241 -0.0462
O 0.3979 1.1757 0.3538
C 0.6186 0.0994 -0.4889
C 1.2733 -1.0521 -0.0626
C 1.5090 -2.0725 -0.9785
C 1.1112 -1.9424 -2.3047
C 0.4707 -0.7800 -2.7199
C 0.2191 0.2422 -1.8123
H 0.2303 2.7504 2.1477
H -1.2827 2.8217 1.5309
H -0.0412 0.4619 3.2605
H -1.5680 -0.6207 0.6298
H -2.3627 0.2082 1.9906
H 1.5879 -1.1381 0.9650
H 2.0159 -2.9695 -0.6520
H 1.3041 -2.7381 -3.0097
H 0.1616 -0.6679 -3.7495
H -0.2843 1.1504 -2.1091

## CC(=O)NC[Si](C)(C)n1nnnc1C(C)=O, C8H15N5O2Si

Rotational constants (GHz): 0.868, 0.328, 0.280

31
C8H15N5O2Si
C 3.7015 -1.6703 1.6796
C 2.3607 -1.1310 1.3020
O 1.4820 -1.8678 0.8171
N 2.0913 0.1560 1.4888
C 0.7763 0.6357 1.0977
Si -0.2782 -0.7695 0.3609
C -0.0466 -1.4031 -1.3721
C -1.1983 -1.8798 1.5313
N -1.7079 0.4637 0.0436
N -2.7975 0.4481 0.8340
N -3.6194 1.3675 0.4208
N -3.1070 2.0064 -0.6432
C -1.9280 1.4436 -0.8571
C -0.9954 1.9049 -1.9094
C -1.5708 2.8212 -2.9467
O 0.1700 1.5568 -1.9038
H 4.3728 -0.8930 2.0351
H 4.1365 -2.1617 0.8129
H 3.5694 -2.4193 2.4571
H 2.7955 0.7677 1.8604
H 0.2495 1.0355 1.9665
H 0.8754 1.4283 0.3581
H -0.9109 -1.1983 -2.0024
H 0.1073 -2.4810 -1.3276
H 0.8272 -0.9554 -1.8417
H -2.2053 -2.0746 1.1676
H -1.3046 -1.4178 2.5132
H -0.6653 -2.8213 1.6441
H -0.7757 3.1660 -3.5997
H -2.3273 2.2869 -3.5210
H -2.0772 3.6557 -2.4660

## CCC(=O)/C=C\[C@@H](O)NC(C)=O, C8H13NO3

Rotational constants (GHz): 1.675, 0.483, 0.430

25
C8H13NO3
C 2.4645 -0.2419 -3.0756
C 2.1703 -1.0970 -1.8591
C 0.9422 -0.6569 -1.0989
O 0.3053 0.3307 -1.4288
C 0.5674 -1.4957 0.0617
C -0.6116 -1.4260 0.6947
C -1.7519 -0.5034 0.3254
O -2.9648 -0.9725 0.8311
N -1.4827 0.8592 0.7660
C -1.4597 1.1549 2.0836
C -1.0163 2.5445 2.4537
O -1.7897 0.3321 2.9340
H 3.3614 -0.5927 -3.5816
H 1.6351 -0.2749 -3.7787
H 2.6094 0.7979 -2.7918
H 3.0051 -1.0890 -1.1520
H 2.0309 -2.1471 -2.1298
H 1.2968 -2.2278 0.3845
H -0.8066 -2.0911 1.5263
H -1.8487 -0.4629 -0.7556
H -2.9111 -0.8427 1.7892
H -1.0414 1.4667 0.0974
H -0.9532 3.2086 1.5954
H -0.0381 2.4768 2.9267
H -1.7127 2.9500 3.1821